Deprotonation enthalpies (calculated, isolated molecules, 298.15 K, ±0.5 kcal/mol):

OCc1cccc(C=CCS)c1

| ion formed | atom | deprotonation enthalpy (kcal/mol) |
| --- | --- | --- |
| OCc1cccc(C=CC[S-])c1 | S | 342.8 |
| [O-]Cc1cccc(C=CCS)c1 | O | 365.9 |

O=CC=COO

| ion formed | atom | deprotonation enthalpy (kcal/mol) |
| --- | --- | --- |
| O=CC=CO[O-] | O | 341.6 |

C#COCn1nccc1SCC(=O)NC1CCCCC1

| ion formed | atom | deprotonation enthalpy (kcal/mol) |
| --- | --- | --- |
| C#COCn1nccc1SCC(=O)[N-]C1CCCCC1 | N | 343.9 |
| C#COCn1nccc1S[CH-]C(=O)NC1CCCCC1 | C | 352.1 |
| [C-]#COCn1nccc1SCC(=O)NC1CCCCC1 | C | 356.3 |